**Geometry and vibrations (computed, gas phase, Å, at the energy minimum)**

O=C(O)NCF, C2H4FNO2

Harmonic vibrations (cm^-1): 94, 103, 292, 448, 505, 552, 588, 661, 794, 924, 1023, 1148, 1173, 1224, 1320, 1364, 1442, 1511, 1574, 1835, 3105, 3178, 3655, 3815
Zero-point energy: 2.004 eV
Entropy at 298.15 K (vibrations below 60 cm^-1 counted as 60): 326.5 J/(mol K)
Rotational constants (GHz): 8.020, 2.226, 1.986

10
O=C(O)NCF C2H4FNO2
O 1.4635 -0.0553 -1.0130
C 0.5592 -0.6788 -0.5215
O 0.3008 -1.9758 -0.7885
N -0.3276 -0.2037 0.4027
C -0.3987 1.1793 0.6786
F -1.2548 1.8267 -0.2013
H 0.9718 -2.2515 -1.4217
H -1.1090 -0.7922 0.6289
H -0.7938 1.3390 1.6774
H 0.5885 1.6123 0.5585

OB(O)[C@H]1O[C@H]1c1ccccc1, C8H9BO3

Harmonic vibrations (cm^-1): 28, 47, 69, 153, 174, 219, 325, 374, 408, 427, 483, 534, 568, 595, 625, 632, 684, 712, 746, 759, 844, 863, 873, 938, 941, 992, 1008, 1017, 1023, 1043, 1051, 1071, 1098, 1135, 1174, 1195, 1213, 1274, 1298, 1325, 1352, 1417, 1443, 1478, 1483, 1537, 1631, 1657, 3119, 3140, 3174, 3183, 3192, 3200, 3210, 3821, 3856
Zero-point energy: 4.453 eV
Entropy at 298.15 K (vibrations below 60 cm^-1 counted as 60): 426.6 J/(mol K)
Rotational constants (GHz): 1.582, 0.663, 0.614

21
OB(O)[C@H]1O[C@H]1c1ccccc1 C8H9BO3
O -1.9890 -1.6317 -2.2000
B -1.0148 -1.7885 -1.2672
O 0.2844 -1.9056 -1.6381
C -1.4297 -1.8400 0.2462
O -0.3444 -2.1461 1.1676
C -0.9057 -0.8458 1.2087
C -0.0288 0.2839 0.7924
C 1.3561 0.1717 0.8719
C 2.1675 1.2344 0.4870
C 1.5983 2.4152 0.0253
C 0.2135 2.5323 -0.0506
C -0.5972 1.4716 0.3333
H -1.6306 -1.6029 -3.0897
H 0.8466 -2.0136 -0.8653
H -2.3668 -2.3091 0.5258
H -1.5135 -0.6620 2.0894
H 1.7911 -0.7489 1.2365
H 3.2424 1.1398 0.5498
H 2.2285 3.2398 -0.2757
H -0.2337 3.4470 -0.4132
H -1.6741 1.5587 0.2659

OB(O)[C@H]1O[C@@H]1c1ccccc1, C8H9BO3

Harmonic vibrations (cm^-1): 41, 70, 76, 122, 177, 219, 301, 371, 410, 411, 501, 544, 554, 604, 626, 672, 682, 709, 760, 800, 853, 861, 875, 903, 936, 990, 1007, 1018, 1025, 1048, 1060, 1092, 1104, 1140, 1174, 1195, 1213, 1261, 1292, 1329, 1353, 1401, 1442, 1480, 1499, 1537, 1636, 1657, 3119, 3142, 3173, 3184, 3193, 3201, 3210, 3798, 3857
Zero-point energy: 4.458 eV
Entropy at 298.15 K (vibrations below 60 cm^-1 counted as 60): 427.8 J/(mol K)
Rotational constants (GHz): 2.573, 0.434, 0.418

21
OB(O)[C@H]1O[C@@H]1c1ccccc1 C8H9BO3
O 3.2326 -2.3129 -0.5588
B 2.2755 -1.8130 -1.3830
O 2.5140 -1.6369 -2.7062
C 0.8865 -1.4077 -0.7804
O 0.7387 -1.7691 0.6213
C 0.8350 -0.3899 0.2945
C -0.3728 0.4440 0.5091
C -1.6356 -0.1374 0.6085
C -2.7575 0.6626 0.7817
C -2.6279 2.0465 0.8562
C -1.3690 2.6282 0.7630
C -0.2445 1.8277 0.5955
H 2.8699 -2.4293 0.3258
H 3.4012 -1.9074 -2.9519
H -0.0312 -1.5170 -1.3481
H 1.7720 0.0715 0.5925
H -1.7262 -1.2140 0.5664
H -3.7341 0.2069 0.8645
H -3.5024 2.6663 0.9929
H -1.2612 3.7016 0.8265
H 0.7370 2.2793 0.5299

N#C[C@H](Cc1cccs1)[N+](=O)[O-], C7H6N2O2S

Harmonic vibrations (cm^-1): 30, 49, 65, 83, 152, 198, 201, 312, 350, 404, 492, 494, 534, 568, 621, 667, 675, 717, 761, 802, 851, 867, 891, 904, 924, 1002, 1042, 1073, 1101, 1182, 1233, 1254, 1295, 1342, 1379, 1390, 1402, 1474, 1479, 1577, 1630, 2306, 3072, 3108, 3130, 3211, 3230, 3258
Zero-point energy: 3.396 eV
Entropy at 298.15 K (vibrations below 60 cm^-1 counted as 60): 440.7 J/(mol K)
Rotational constants (GHz): 1.259, 0.725, 0.568

18
N#C[C@H](Cc1cccs1)[N+](=O)[O-] C7H6N2O2S
N 0.7436 0.7678 2.9449
C 0.0310 0.1072 2.3203
C -0.7816 -0.8217 1.5407
C -0.0200 -1.3984 0.3363
C 0.3824 -0.3580 -0.6584
C 1.4756 0.4654 -0.6173
C 1.5193 1.3745 -1.7071
C 0.4573 1.2235 -2.5528
S -0.5969 -0.0153 -2.0300
N -2.0396 -0.1395 1.0511
O -2.8235 -0.8739 0.4728
O -2.1710 1.0508 1.2453
H -1.1333 -1.6287 2.1810
H -0.6616 -2.1518 -0.1163
H 0.8628 -1.9005 0.7309
H 2.2152 0.4237 0.1686
H 2.3000 2.1033 -1.8567
H 0.2403 1.7716 -3.4534